# Conformers of C=C[C@@H](C#CC)OC(=O)CNC(C)=O, calculated (gas phase, atoms numbered as in the SMILES, hydrogens last, ±0.1 kcal/mol)

| conformer | shape | ΔE (kcal/mol) |
| --- | --- | --- |
| 1 | C1-C2-C3-C4 0°; C2-C3-O7-C8 83°; C3-O7-C8-O9 0°; O7-C8-C10-N11 -179°; C8-C10-N11-C12 -180° | 0.00 |
| 2 | C1-C2-C3-C4 120°; C2-C3-O7-C8 157°; C3-O7-C8-O9 -3°; O7-C8-C10-N11 177°; C8-C10-N11-C12 -179° | 0.20 |
| 3 | C1-C2-C3-C4 -119°; C2-C3-O7-C8 92°; C3-O7-C8-O9 1°; O7-C8-C10-N11 -180°; C8-C10-N11-C12 176° | 0.81 |
| 4 | C1-C2-C3-C4 1°; C2-C3-O7-C8 81°; C3-O7-C8-O9 -1°; O7-C8-C10-N11 -174°; C8-C10-N11-C12 86° | 0.96 |